**Reaction enthalpies from bond strengths (calculated, gas phase, 298.15 K, bond dissociation enthalpies in kJ/mol, ±2 kJ/mol)**

CCC(O)C(=O)OCS(C)(=O)=O + hydrogen chloride (Cl) -> CCC(Cl)C(=O)OCS(C)(=O)=O + water (O): ΔH -4.7 kJ/mol
  broken: C-O in CCC(O)C(=O)OCS(C)(=O)=O 375.5, Cl-H in hydrogen chloride (Cl) 431.1
  formed: C-Cl in CCC(Cl)C(=O)OCS(C)(=O)=O 314.9, O-H in water (O) 496.4

CCC(O)C(=O)OCSC + hydrogen peroxide (OO) -> CSCOC(=O)C(O)CCO + water (O): ΔH -259.5 kJ/mol
  broken: C-H in CCC(O)C(=O)OCSC 426.0, O-O in hydrogen peroxide (OO) 209.5
  formed: C-O in CSCOC(=O)C(O)CCO 398.6, H-O in water (O) 496.4